# Bond strengths, calculated (isolated molecules, 298.15 K, ±0.5 kcal/mol)

## COC(C)(C)CC(=O)O

bond  radicals formed             bond dissociation enthalpy (kcal/mol)
C-O   [CH3] + CC(C)([O])CC(=O)O   83.2
C-O   C[O] + C[C](C)CC(=O)O       84.8
C-C   CO[C](C)CC(=O)O + [CH3]     85.8
C-C   CO[C](C)C + [CH2]C(=O)O     81.4
C-C   [CH2]C(C)(C)OC + O=[C]O     93.1
C-O   COC(C)(C)C[C]=O + [OH]      109.7
C-H   [CH2]OC(C)(C)CC(=O)O + [H]  96.2
C-H   [CH2]C(C)(CC(=O)O)OC + [H]  102.2
C-H   COC(C)(C)[CH]C(=O)O + [H]   96.0
O-H   COC(C)(C)CC([O])=O + [H]    109.8

## COC(C)(C)CC(C)=O

bond  radicals formed             bond dissociation enthalpy (kcal/mol)
C-O   [CH3] + CC(=O)CC(C)(C)[O]   82.5
C-O   C[O] + C[C](C)CC(C)=O       83.9
C-C   CO[C](C)CC(C)=O + [CH3]     84.0
C-C   CO[C](C)C + [CH2]C(C)=O     78.6
C-C   [CH2]C(C)(C)OC + C[C]=O     83.1
C-C   COC(C)(C)C[C]=O + [CH3]     84.1
C-H   [CH2]OC(C)(C)CC(C)=O + [H]  95.3
C-H   [CH2]C(C)(CC(C)=O)OC + [H]  101.5
C-H   COC(C)(C)[CH]C(C)=O + [H]   93.0
C-H   [CH2]C(=O)CC(C)(C)OC + [H]  96.1

## COC(C)(C)CC(C)C

bond  radicals formed            bond dissociation enthalpy (kcal/mol)
C-O   [CH3] + CC(C)CC(C)(C)[O]   81.2
C-O   C[O] + C[C](C)CC(C)C       83.5
C-C   CO[C](C)CC(C)C + [CH3]     83.5
C-C   CO[C](C)C + [CH2]C(C)C     83.1
C-C   [CH2]C(C)(C)OC + C[CH]C    86.2
C-C   C[CH]CC(C)(C)OC + [CH3]    86.2
C-H   [CH2]OC(C)(C)CC(C)C + [H]  95.0
C-H   [CH2]C(C)(CC(C)C)OC + [H]  102.2
C-H   COC(C)(C)[CH]C(C)C + [H]   98.5
C-H   COC(C)(C)C[C](C)C + [H]    95.4
C-H   [CH2]C(C)CC(C)(C)OC + [H]  101.7

## COC(C)(C)CC=O

bond  radicals formed          bond dissociation enthalpy (kcal/mol)
C-O   [CH3] + CC(C)([O])CC=O   82.8
C-O   C[O] + C[C](C)CC=O       84.1
C-C   CO[C](C)CC=O + [CH3]     84.8
C-C   CO[C](C)C + [CH2]C=O     77.6
C-C   [CH2]C(C)(C)OC + [CH]=O  83.3
C-H   [CH2]OC(C)(C)CC=O + [H]  95.6
C-H   [CH2]C(C)(CC=O)OC + [H]  102.0
C-H   COC(C)(C)[CH]C=O + [H]   91.7
C-H   COC(C)(C)C[C]=O + [H]    89.1